Conformers (computed, isolated molecules, atoms numbered as in the SMILES, hydrogens last, ±0.4 kJ/mol):

O=C(N[C@@H]1C[C@@H]2CNCN[C@H]2C1)[C@H]1CCCNC1:

conformer: shape, ΔE (kJ/mol)
1: O1-C2-N3-C4 -1°; C2-N3-C4-C5 -166°; O1-C2-C13-C14 -57°; C5 on C6 equatorial; C12 on C11 equatorial; C2 on C13 equatorial, 0.00
2: O1-C2-N3-C4 -1°; C2-N3-C4-C5 -108°; O1-C2-C13-C14 -61°; C5 on C6 equatorial; C12 on C11 equatorial; C2 on C13 equatorial, 2.90
3: O1-C2-N3-C4 -172°; C2-N3-C4-C5 -167°; O1-C2-C13-C14 -92°; C5 on C6 equatorial; C12 on C11 equatorial; C2 on C13 equatorial, 11.44
4: O1-C2-N3-C4 -1°; C2-N3-C4-C5 -165°; O1-C2-C13-C14 -62°, 24.84
5: O1-C2-N3-C4 5°; C2-N3-C4-C5 -171°; O1-C2-C13-C14 -100°, 28.27

O=C(N[C@@H]1C[C@@H]2CSC[C@@H]2O1)[C@H]1SCCc2nnoc21:

1: O1-C2-N3-C4 -8°; C2-N3-C4-C5 -74°; O1-C2-C12-S13 -52°, 0.00
2: O1-C2-N3-C4 -3°; C2-N3-C4-C5 -76°; O1-C2-C12-S13 -70°, 1.04
3: O1-C2-N3-C4 6°; C2-N3-C4-C5 -96°; O1-C2-C12-S13 86°, 2.96
4: O1-C2-N3-C4 11°; C2-N3-C4-C5 -69°; O1-C2-C12-S13 -84°, 20.93

O=C(N[C@@H]1C[C@@H]2CSCC[C@@H]2N1)N[C@H]1CCCCc2[nH]nnc21:

1: O1-C2-N3-C4 147°; C2-N3-C4-C5 -173°; O1-C2-N13-C14 -6°; C2-N13-C14-C15 79°; hydrogen bond N13-H···N12 2.04 Å, 0.00
2: O1-C2-N3-C4 -11°; C2-N3-C4-C5 -75°; O1-C2-N13-C14 -11°; C2-N13-C14-C15 80°; hydrogen bond N13-H···N22 2.22 Å, 9.09
3: O1-C2-N3-C4 -14°; C2-N3-C4-C5 -177°; O1-C2-N13-C14 -162°; C2-N13-C14-C15 65°; C5 on C6 axial; N12 on C11 equatorial, 14.18
4: O1-C2-N3-C4 150°; C2-N3-C4-C5 -164°; O1-C2-N13-C14 -7°; C2-N13-C14-C15 81°; hydrogen bond N13-H···N12 2.12 Å, 17.53
5: O1-C2-N3-C4 14°; C2-N3-C4-C5 -66°; O1-C2-N13-C14 -11°; C2-N13-C14-C15 79°, 19.42